**Conformers, computed (gas phase, atoms numbered as in the SMILES, hydrogens last, machine-learned potential, ±0.004 eV)**

**CO/C(CC#N)=N/CC(N)=O**

conformer,shape,ΔE (eV)
1,C1-O2-C3-C4 179°; O2-C3-C4-C5 -108°; C3-N7-C8-C9 173°; N7-C8-C9-N10 5°; C8-C9-N10-H19 180°,0.000
2,C1-O2-C3-C4 179°; O2-C3-C4-C5 111°; C3-N7-C8-C9 -82°; N7-C8-C9-N10 -143°; C8-C9-N10-H19 9°,0.028

**C=C[C@@H](C[C@H](C=C)C(C)C)c1ccco1**

conformer,shape,ΔE (eV)
1,C1-C2-C3-C4 122°; C2-C3-C4-C5 -65°; C3-C4-C5-C6 -61°; C4-C5-C6-C7 117°; C4-C5-C8-C9 -58°,0.000
2,C1-C2-C3-C4 116°; C2-C3-C4-C5 -64°; C3-C4-C5-C6 -65°; C4-C5-C6-C7 124°; C4-C5-C8-C9 -170°,0.004
3,C1-C2-C3-C4 117°; C2-C3-C4-C5 -74°; C3-C4-C5-C6 -75°; C4-C5-C6-C7 -7°; C4-C5-C8-C9 55°,0.030
4,C1-C2-C3-C4 113°; C2-C3-C4-C5 177°; C3-C4-C5-C6 -176°; C4-C5-C6-C7 -10°; C4-C5-C8-C9 -176°,0.039
5,C1-C2-C3-C4 113°; C2-C3-C4-C5 -178°; C3-C4-C5-C6 48°; C4-C5-C6-C7 101°; C4-C5-C8-C9 -56°,0.058

**NCCC(=O)/C=C(/O)CN**

conformer,shape,ΔE (eV)
1,H11-N1-C2-C3 172°; N1-C2-C3-C4 68°; C2-C3-C4-O5 0°; C3-C4-C6-C7 -179°; C6-C7-O8-H18 -180°; hydrogen bond O8-H···N10 1.83 Å,0.000
2,H11-N1-C2-C3 66°; N1-C2-C3-C4 177°; C2-C3-C4-O5 -4°; C3-C4-C6-C7 -179°; C6-C7-O8-H18 -179°; hydrogen bond O8-H···N10 1.83 Å,0.077
3,H11-N1-C2-C3 -51°; N1-C2-C3-C4 73°; C2-C3-C4-O5 -72°; C3-C4-C6-C7 180°; C6-C7-O8-H18 179°; hydrogen bond N1-H···O5 2.25 Å; hydrogen bond O8-H···N10 1.83 Å,0.084
4,H11-N1-C2-C3 60°; N1-C2-C3-C4 -180°; C2-C3-C4-O5 1°; C3-C4-C6-C7 -178°; C6-C7-O8-H18 -180°; hydrogen bond O8-H···N10 1.83 Å,0.093
5,H11-N1-C2-C3 -175°; N1-C2-C3-C4 -54°; C2-C3-C4-O5 115°; C3-C4-C6-C7 170°; C6-C7-O8-H18 178°; hydrogen bond O8-H···N10 1.84 Å,0.107

**NCCC(=O)/C=C(\O)CN**

conformer,shape,ΔE (eV)
1,H11-N1-C2-C3 169°; N1-C2-C3-C4 66°; C2-C3-C4-O5 5°; C3-C4-C6-C7 -180°; C6-C7-O8-H18 0°; hydrogen bond O8-H···O5 1.67 Å,0.000
2,H11-N1-C2-C3 74°; N1-C2-C3-C4 -66°; C2-C3-C4-O5 -5°; C3-C4-C6-C7 -180°; C6-C7-O8-H18 -1°; hydrogen bond O8-H···O5 1.66 Å,0.007
3,H11-N1-C2-C3 74°; N1-C2-C3-C4 -66°; C2-C3-C4-O5 -7°; C3-C4-C6-C7 -180°; C6-C7-O8-H18 -1°; hydrogen bond O8-H···O5 1.66 Å,0.048
4,H11-N1-C2-C3 175°; N1-C2-C3-C4 -177°; C2-C3-C4-O5 2°; C3-C4-C6-C7 -179°; C6-C7-O8-H18 0°; hydrogen bond O8-H···O5 1.66 Å,0.069
5,H11-N1-C2-C3 174°; N1-C2-C3-C4 -178°; C2-C3-C4-O5 3°; C3-C4-C6-C7 -180°; C6-C7-O8-H18 0°; hydrogen bond O8-H···O5 1.65 Å,0.076

**Cc1ccc(C=O)c(S[C@@H](CO)c2ncc(C#N)[nH]2)n1**

conformer,shape,ΔE (eV)
1,C4-C5-C6-O7 176°; C5-C8-S9-C10 -167°; C8-S9-C10-C11 154°; S9-C10-C11-O12 180°; C10-C11-O12-H30 -69°; hydrogen bond O12-H···N14 2.14 Å; hydrogen bond N19-H···N20 2.02 Å,0.000
2,C4-C5-C6-O7 4°; C5-C8-S9-C10 -100°; C8-S9-C10-C11 -90°; S9-C10-C11-O12 70°; C10-C11-O12-H30 -54°; hydrogen bond O12-H···N20 1.95 Å; hydrogen bond N19-H···O12 2.03 Å,0.036
3,C4-C5-C6-O7 -2°; C5-C8-S9-C10 179°; C8-S9-C10-C11 81°; S9-C10-C11-O12 60°; C10-C11-O12-H30 -67°; hydrogen bond N19-H···O12 2.09 Å,0.145
4,C4-C5-C6-O7 -8°; C5-C8-S9-C10 117°; C8-S9-C10-C11 -41°; S9-C10-C11-O12 -51°; C10-C11-O12-H30 -72°; hydrogen bond N19-H···N20 1.88 Å,0.173

**CCc1nnnn1P(C)C**

conformer,shape,ΔE (eV)
1,C1-C2-C3-N4 98°; N6-N7-P8-C9 49°,0.000
2,C1-C2-C3-N4 0°; N6-N7-P8-C9 51°,0.015
3,C1-C2-C3-N4 -13°; N6-N7-P8-C9 115°,0.194
4,C1-C2-C3-N4 78°; N6-N7-P8-C9 -137°,0.199
5,C1-C2-C3-N4 96°; N6-N7-P8-C9 167°,0.244